## Computed vibrations (isolated molecules, harmonic)

### Cc1cc(C=O)c2cnoc2c1NC(=O)c1ncoc1S(C)(=O)=O, C14H11N3O6S

Harmonic vibrations (cm^-1): 18, 28, 34, 59, 83, 94, 126, 137, 139, 157, 165, 187, 196, 203, 204, 223, 250, 278, 290, 292, 316, 327, 343, 398, 414, 448, 484, 496, 506, 542, 574, 576, 604, 606, 612, 645, 653, 664, 718, 772, 774, 783, 796, 863, 877, 888, 898, 913, 922, 952, 971, 985, 990, 1015, 1025, 1053, 1063, 1111, 1152, 1153, 1179, 1199, 1209, 1220, 1270, 1310, 1315, 1338, 1341, 1353, 1386, 1404, 1411, 1418, 1433, 1454, 1474, 1484, 1500, 1514, 1539, 1546, 1568, 1624, 1653, 1666, 1745, 1758, 2948, 3050, 3057, 3123, 3136, 3164, 3170, 3183, 3271, 3288, 3564
Zero-point energy: 6.714 eV
Entropy at 298.15 K (vibrations below 60 cm^-1 counted as 60): 629.5 J/(mol K)
Rotational constants (GHz): 0.542, 0.107, 0.095

### FCCO[SiH2]F, C2H6F2OSi

Harmonic vibrations (cm^-1): 41, 93, 110, 228, 292, 357, 514, 704, 751, 783, 890, 903, 952, 976, 987, 1098, 1141, 1200, 1273, 1322, 1406, 1438, 1503, 1506, 2289, 2318, 3039, 3065, 3102, 3130
Zero-point energy: 2.319 eV
Entropy at 298.15 K (vibrations below 60 cm^-1 counted as 60): 358.2 J/(mol K)
Rotational constants (GHz): 4.396, 2.155, 1.615

### C[C@]12CC[C@H](CN)S[C@@H]1[C@H](F)C[C@@H]2NN, C10H20FN3S

Harmonic vibrations (cm^-1): 52, 81, 95, 108, 114, 152, 166, 206, 223, 234, 254, 265, 273, 286, 346, 356, 360, 383, 406, 447, 450, 494, 522, 559, 619, 659, 699, 768, 802, 835, 860, 864, 875, 910, 926, 941, 964, 999, 1010, 1028, 1034, 1051, 1063, 1068, 1078, 1105, 1123, 1150, 1160, 1161, 1176, 1211, 1234, 1252, 1280, 1282, 1295, 1310, 1313, 1320, 1329, 1337, 1361, 1369, 1382, 1386, 1390, 1395, 1402, 1416, 1480, 1484, 1491, 1495, 1504, 1514, 1522, 1669, 1673, 2992, 3001, 3013, 3024, 3036, 3041, 3050, 3056, 3072, 3081, 3085, 3095, 3117, 3121, 3133, 3453, 3474, 3502, 3579, 3585
Zero-point energy: 8.392 eV
Entropy at 298.15 K (vibrations below 60 cm^-1 counted as 60): 516.7 J/(mol K)
Rotational constants (GHz): 1.021, 0.341, 0.285

### C[C@]12CC[C@H](CN)S[C@@H]1[C@@H](F)C[C@@H]2NN, C10H20FN3S

Harmonic vibrations (cm^-1): 53, 73, 86, 107, 123, 162, 172, 197, 216, 235, 246, 258, 268, 288, 321, 341, 361, 394, 422, 448, 455, 484, 518, 551, 572, 639, 675, 776, 807, 842, 851, 886, 906, 913, 922, 973, 980, 1000, 1010, 1013, 1040, 1059, 1079, 1090, 1111, 1121, 1137, 1155, 1158, 1164, 1192, 1199, 1222, 1237, 1256, 1266, 1288, 1302, 1308, 1321, 1330, 1344, 1350, 1357, 1382, 1389, 1404, 1410, 1423, 1435, 1479, 1487, 1488, 1491, 1501, 1514, 1517, 1658, 1670, 2938, 2976, 3006, 3015, 3026, 3033, 3051, 3053, 3060, 3078, 3079, 3087, 3123, 3137, 3143, 3441, 3458, 3500, 3582, 3588
Zero-point energy: 8.384 eV
Entropy at 298.15 K (vibrations below 60 cm^-1 counted as 60): 519.3 J/(mol K)
Rotational constants (GHz): 0.954, 0.343, 0.279

### C#Cc1nc(C(C)=O)co1, C7H5NO2

Harmonic vibrations (cm^-1): 62, 111, 112, 124, 201, 221, 358, 426, 439, 543, 548, 622, 648, 666, 669, 693, 738, 832, 944, 972, 1006, 1047, 1141, 1154, 1239, 1330, 1332, 1403, 1467, 1476, 1570, 1606, 1754, 2191, 3054, 3124, 3173, 3309, 3461
Zero-point energy: 2.837 eV
Entropy at 298.15 K (vibrations below 60 cm^-1 counted as 60): 397.2 J/(mol K)
Rotational constants (GHz): 3.810, 0.785, 0.653

### NCS[C@]1(S)NCS[C@H](B(O)O)[C@@H]1Cc1nnsn1, C7H14BN5O2S4

Harmonic vibrations (cm^-1): 33, 45, 50, 60, 86, 94, 97, 120, 140, 158, 174, 194, 205, 221, 222, 261, 269, 310, 326, 334, 347, 360, 409, 427, 438, 486, 502, 538, 554, 583, 603, 629, 659, 684, 693, 702, 750, 759, 767, 798, 822, 827, 836, 850, 870, 888, 907, 944, 947, 994, 1007, 1027, 1048, 1087, 1090, 1096, 1119, 1155, 1162, 1171, 1206, 1240, 1261, 1266, 1303, 1309, 1327, 1334, 1346, 1365, 1377, 1387, 1456, 1473, 1474, 1475, 1486, 1514, 1651, 2693, 3006, 3017, 3021, 3052, 3055, 3099, 3122, 3146, 3510, 3513, 3602, 3704, 3850
Zero-point energy: 6.606 eV
Entropy at 298.15 K (vibrations below 60 cm^-1 counted as 60): 611.5 J/(mol K)
Rotational constants (GHz): 0.322, 0.244, 0.173